Bond dissociation enthalpies, calculated (isolated molecules, 298.15 K, from a machine-learned potential, ±2 kJ/mol)

CC1CCCC1=O:

| bond | radicals formed | bond dissociation enthalpy (kJ/mol) |
| --- | --- | --- |
| C-H | [CH2]C1CCCC1=O + hydrogen atom, [H] | 425.5 |
| C-H | CC1[CH]CCC1=O + hydrogen atom, [H] | 415.2 |
| C-H | CC1C[CH]CC1=O + hydrogen atom, [H] | 412.3 |
| C-H | CC1CC[CH]C1=O + hydrogen atom, [H] | 383.3 |
| C-H | C[C]1CCCC1=O + hydrogen atom, [H] | 364.4 |
| C-C | methyl radical, [CH3] + O=C1[CH]CCC1 | 342.5 |

CCC1CCC(c2ccc(C#N)cc2)C1=O:

| bond | radicals formed | bond dissociation enthalpy (kJ/mol) |
| --- | --- | --- |
| C-C | CCC1CCC(c2cc[c]cc2)C1=O + [C]#N | 562.6 |
| C-H | CCC1CCC(c2c[c]c(C#N)cc2)C1=O + hydrogen atom, [H] | 478.2 |
| C-H | CCC1CCC(c2[c]cc(C#N)cc2)C1=O + hydrogen atom, [H] | 469.9 |
| C-H | [CH2]CC1CCC(c2ccc(C#N)cc2)C1=O + hydrogen atom, [H] | 424.5 |
| C-H | CCC1[CH]CC(c2ccc(C#N)cc2)C1=O + hydrogen atom, [H] | 414.1 |
| C-H | CCC1C[CH]C(c2ccc(C#N)cc2)C1=O + hydrogen atom, [H] | 414.0 |
| C-H | C[CH]C1CCC(c2ccc(C#N)cc2)C1=O + hydrogen atom, [H] | 411.6 |
| C-C | CCC1CC[CH]C1=O + N#Cc1cc[c]cc1 | 394.8 |
| C-C | methyl radical, [CH3] + [CH2]C1CCC(c2ccc(C#N)cc2)C1=O | 376.3 |
| C-H | CC[C]1CCC(c2ccc(C#N)cc2)C1=O + hydrogen atom, [H] | 365.1 |
| C-C | ethyl radical, [CH2]C + N#Cc1ccc(C2CC[CH]C2=O)cc1 | 337.8 |
| C-H | CCC1CC[C](c2ccc(C#N)cc2)C1=O + hydrogen atom, [H] | 333.2 |

CCC1CCCC1=O:

| bond | radicals formed | bond dissociation enthalpy (kJ/mol) |
| --- | --- | --- |
| C-H | [CH2]CC1CCCC1=O + hydrogen atom, [H] | 423.9 |
| C-H | CCC1[CH]CCC1=O + hydrogen atom, [H] | 414.6 |
| C-H | CCC1C[CH]CC1=O + hydrogen atom, [H] | 412.1 |
| C-H | C[CH]C1CCCC1=O + hydrogen atom, [H] | 410.3 |
| C-H | CCC1CC[CH]C1=O + hydrogen atom, [H] | 383.1 |
| C-C | methyl radical, [CH3] + [CH2]C1CCCC1=O | 375.0 |
| C-H | CC[C]1CCCC1=O + hydrogen atom, [H] | 367.0 |
| C-C | ethyl radical, [CH2]C + O=C1[CH]CCC1 | 338.2 |

CN(C)C1CCC(C=O)C1=O:

| bond | radicals formed | bond dissociation enthalpy (kJ/mol) |
| --- | --- | --- |
| C-H | CN(C)C1C[CH]C(C=O)C1=O + hydrogen atom, [H] | 417.7 |
| C-H | CN(C)C1[CH]CC(C=O)C1=O + hydrogen atom, [H] | 412.1 |
| C-H | [CH2]N(C)C1CCC(C=O)C1=O + hydrogen atom, [H] | 389.5 |
| C-H | CN(C)C1CCC([C]=O)C1=O + hydrogen atom, [H] | 379.7 |
| C-H | CN(C)C1CC[C](C=O)C1=O + hydrogen atom, [H] | 361.4 |
| C-N | methyl radical, [CH3] + C[N]C1CCC(C=O)C1=O | 321.5 |
| C-C | CN(C)C1CC[CH]C1=O + formyl radical, [CH]=O | 312.9 |
| C-H | CN(C)[C]1CCC(C=O)C1=O + hydrogen atom, [H] | 303.8 |
| C-N | C[N]C + O=CC1CC[CH]C1=O | 288.7 |

CN(C)C1CCC(N(C)C)C1=O:

| bond | radicals formed | bond dissociation enthalpy (kJ/mol) |
| --- | --- | --- |
| C-H | CN(C)C1[CH]CC(N(C)C)C1=O + hydrogen atom, [H] | 411.5 |
| C-H | [CH2]N(C)C1CCC(N(C)C)C1=O + hydrogen atom, [H] | 388.3 |
| C-N | methyl radical, [CH3] + C[N]C1CCC(N(C)C)C1=O | 312.7 |
| C-H | CN(C)[C]1CCC(N(C)C)C1=O + hydrogen atom, [H] | 305.9 |
| C-N | C[N]C + CN(C)C1CC[CH]C1=O | 289.1 |

CN(C)C1CCC(c2ccco2)C1=O:

| bond | radicals formed | bond dissociation enthalpy (kJ/mol) |
| --- | --- | --- |
| C-H | CN(C)C1CCC(c2[c]cco2)C1=O + hydrogen atom, [H] | 502.1 |
| C-H | CN(C)C1CCC(c2c[c]co2)C1=O + hydrogen atom, [H] | 501.4 |
| C-H | CN(C)C1CCC(c2cc[c]o2)C1=O + hydrogen atom, [H] | 501.0 |
| C-C | CN(C)C1CC[CH]C1=O + [c]1ccco1 | 429.3 |
| C-H | CN(C)C1C[CH]C(c2ccco2)C1=O + hydrogen atom, [H] | 416.6 |
| C-H | CN(C)C1[CH]CC(c2ccco2)C1=O + hydrogen atom, [H] | 415.4 |
| C-H | [CH2]N(C)C1CCC(c2ccco2)C1=O + hydrogen atom, [H] | 386.8 |
| C-N | methyl radical, [CH3] + C[N]C1CCC(c2ccco2)C1=O | 317.4 |
| C-H | CN(C)C1CC[C](c2ccco2)C1=O + hydrogen atom, [H] | 313.7 |
| C-H | CN(C)[C]1CCC(c2ccco2)C1=O + hydrogen atom, [H] | 307.9 |
| C-N | C[N]C + O=C1[CH]CCC1c1ccco1 | 289.6 |

COC(=O)C1CCC(C=O)C1=O:

| bond | radicals formed | bond dissociation enthalpy (kJ/mol) |
| --- | --- | --- |
| C-O | methoxy radical, C[O] + O=[C]C1CCC(C=O)C1=O | 421.0 |
| C-H | [CH2]OC(=O)C1CCC(C=O)C1=O + hydrogen atom, [H] | 419.6 |
| C-H | COC(=O)C1C[CH]C(C=O)C1=O + hydrogen atom, [H] | 418.0 |
| C-H | COC(=O)C1[CH]CC(C=O)C1=O + hydrogen atom, [H] | 416.2 |
| C-H | COC(=O)C1CCC([C]=O)C1=O + hydrogen atom, [H] | 383.0 |
| C-H | COC(=O)[C]1CCC(C=O)C1=O + hydrogen atom, [H] | 375.9 |
| C-O | methyl radical, [CH3] + [O]C(=O)C1CCC(C=O)C1=O | 374.0 |
| C-H | COC(=O)C1CC[C](C=O)C1=O + hydrogen atom, [H] | 359.4 |
| C-C | CO[C]=O + O=CC1CC[CH]C1=O | 346.3 |
| C-C | COC(=O)C1CC[CH]C1=O + formyl radical, [CH]=O | 308.7 |

COC(=O)C1CCCC1=O:

| bond | radicals formed | bond dissociation enthalpy (kJ/mol) |
| --- | --- | --- |
| C-O | methoxy radical, C[O] + O=[C]C1CCCC1=O | 423.7 |
| C-H | COC(=O)C1[CH]CCC1=O + hydrogen atom, [H] | 417.9 |
| C-H | [CH2]OC(=O)C1CCCC1=O + hydrogen atom, [H] | 417.5 |
| C-H | COC(=O)C1C[CH]CC1=O + hydrogen atom, [H] | 415.9 |
| C-H | COC(=O)C1CC[CH]C1=O + hydrogen atom, [H] | 382.4 |
| C-H | COC(=O)[C]1CCCC1=O + hydrogen atom, [H] | 379.1 |
| C-O | methyl radical, [CH3] + [O]C(=O)C1CCCC1=O | 372.0 |
| C-C | CO[C]=O + O=C1[CH]CCC1 | 351.7 |